Calculated isomers of C5H9FO (gas phase, 298.15 K, machine-learned potential, ±0.3 kcal/mol)

isomer: ΔH relative to the lowest isomer listed (kcal/mol)
- CC(C)CC(=O)F: 0.0
- CC(=O)CCCF: 14.7
- O=CCCCCF: 22.3